Computed electron affinities of radicals (gas phase, 298.15 K, machine-learned potential, ±0.5 kcal/mol):

| radical | anion | electron affinity (kcal/mol) |
| --- | --- | --- |
| [NH]c1ccc2ccc(Cl)nc2c1 | [NH-]c1ccc2ccc(Cl)nc2c1 | 54.5 |
| [NH]c1ccc2ccc(F)nc2c1 | [NH-]c1ccc2ccc(F)nc2c1 | 53.2 |
| [NH]c1ccc2ccc(N)nc2c1 | [NH-]c1ccc2ccc(N)nc2c1 | 45.8 |
| [NH]c1ccc2ccc(N)cc2n1 | [NH-]c1ccc2ccc(N)cc2n1 | 52.1 |
| [NH]c1ccc2ccc(O)nc2c1 | [NH-]c1ccc2ccc(O)nc2c1 | 49.5 |
| Nc1ccc2ccc([O])nc2c1 | Nc1ccc2ccc([O-])nc2c1 | 66.0 |
| [NH]c1ccc2ccc(S)cc2n1 | [NH-]c1ccc2ccc(S)cc2n1 | 57.6 |
| Nc1ccc2ccc([S])cc2n1 | Nc1ccc2ccc([S-])cc2n1 | 58.1 |
| [NH]c1ccc2ccc(S)nc2c1 | [NH-]c1ccc2ccc(S)nc2c1 | 51.7 |
| Nc1ccc2ccc([S])nc2c1 | Nc1ccc2ccc([S-])nc2c1 | 62.8 |